Isomers, computed (gas phase, 298.15 K)

C12H17NO2 (±0.011 eV)

isomer	enthalpy above the lowest of these (eV)
CCC/N=C(/COc1ccccc1)OC	0.155
CCC/N=C(\COc1ccccc1)OC	0.000

C10H7N3O3 (±0.03 eV)

isomer	enthalpy above the lowest of these (eV)
Cc1ncnc2c([N+](=O)[O-])cc(C=O)cc12	1.572
NC(=O)c1ccc2ccc([N+](=O)[O-])nc2c1	0.594
O=CONc1ccc(C=O)c2ncncc12	0.409
O=C(O)c1ccc(/N=C/c2cnoc2)nc1	0.000

C11H9BrO2S (±0.03 eV)

isomer	enthalpy above the lowest of these (eV)
CS(=O)(=O)c1cccc2ccc(Br)cc12	0.049
CS(=O)(=O)c1ccc2cccc(Br)c2c1	0.000

C7H12O4S (±0.01 eV)

isomer	enthalpy above the lowest of these (eV)
CS(=O)(=O)[C@H]1CC[C@H]1CC(=O)O	0.037
CS(=O)(=O)[C@H]1CC[C@@H]1CC(=O)O	0.000

C11H19NO (±0.02 eV)

isomer	enthalpy above the lowest of these (eV)
CC(=O)N/C(=C\C(C)(C)C)C1CC1	1.181
CC(=O)C[C@H]1C=CCC[C@@H]1N(C)C	1.117
CC(=O)N[C@@H]1CC[C@@H](C2CC2)CC1	0.347
CC(=O)N[C@H]1C=CCC[C@@H]1C(C)C	0.028
C=C(C)[C@@H]1CC[C@@H](NC(C)=O)CC1	0.000

C8H10O2 (±0.009 eV)

isomer	enthalpy above the lowest of these (eV)
C#CC/C=C\COC(C)=O	0.057
C#CC/C=C/COC(C)=O	0.000

C5H6F4 (±0.008 eV)

isomer	enthalpy above the lowest of these (eV)
FC(F)[C@@H]1C[C@@H]1C(F)F	0.083
FC(F)[C@H]1C[C@@H]1C(F)F	0.000

C13H17P (±0.01 eV)

isomer	enthalpy above the lowest of these (eV)
C=CCc1cccc(/C=C\P(C)C)c1	0.079
C=CCc1cccc(/C=C/P(C)C)c1	0.000